## Heats of reaction, computed (gas phase, 298.15 K, ±1.7 to 4 kJ/mol)

reaction,type,reaction enthalpy (kJ/mol),ΔG (kJ/mol),log10 K
Clc1ccc(C2=CC2c2ccccc2)cc1 + chlorine (ClCl) ⇌ Clc1ccc(C2=CC2c2ccccc2)cc1Cl + hydrogen chloride (Cl),chlorination of the aromatic ring,-112.8,-109.3,19.1
Clc1ccc(C2=CC2c2ccccc2)cc1 + nitric acid (O[N+](=O)[O-]) ⇌ O=[N+]([O-])c1cccc(C2C=C2c2ccc(Cl)cc2)c1 + water (O),nitration of the aromatic ring with nitric acid,-130.7,-123.2,21.6
Clc1ccc(C2C=C2)cc1 + chlorine (ClCl) ⇌ Clc1ccc(C2(Cl)C=C2)cc1 + hydrogen chloride (Cl),chlorination of a saturated carbon,-139.6,-136.6,23.9
Clc1ccc(C2C=C2)cc1 + bromine (BrBr) ⇌ Clc1ccc(C2C(Br)C2Br)cc1,addition of bromine to the C=C bond,-206.5,-156.2,27.4
FC(F)(F)C1=CC1c1ccccc1 + chlorine (ClCl) ⇌ FC(F)(F)C1=CC1c1ccccc1Cl + hydrogen chloride (Cl),chlorination of the aromatic ring,-129.9,-126.2,22.1
FC(F)(F)C1=CC1c1ccccc1 + hydrogen bromide (Br) ⇌ FC(F)(F)C1C(Br)C1c1ccccc1,addition of hydrogen bromide to the C=C bond,-183.2,-134.3,23.5
FC(F)(F)c1ccc(C2=CC2)cc1 + water (O) ⇌ OC1(c2ccc(C(F)(F)F)cc2)CC1,addition of water to the C=C bond,-130.6,-78.9,13.8
FC(F)(F)c1ccc(C2=CC2)cc1 + hydrogen ([H][H]) ⇌ (4-(trifluoromethyl)phenyl)cyclopropane (FC(F)(F)c1ccc(C2CC2)cc1),hydrogenation of the C=C bond,-210.9,-170.9,29.9
FC(F)(F)c1ccc(C2C=C2)cc1 + methane (C) ⇌ Cc1ccc(C2C=C2)cc1 + fluoroform (FC(F)F),exchange of groups with methane,37.6,26.7,-4.7
FC(F)(F)c1ccc(C2C=C2)cc1 + chlorine (ClCl) ⇌ FC(F)(F)c1ccc(C2C=C2)c(Cl)c1 + hydrogen chloride (Cl),chlorination of the aromatic ring,-116.5,-113.8,19.9
FC(F)(F)c1ccc(C2C=C2C2CC2)cc1 + chlorine (ClCl) ⇌ FC(F)(F)c1ccc(C2(Cl)C=C2C2CC2)cc1 + hydrogen chloride (Cl),chlorination of a saturated carbon,-122.1,-120.9,21.2
FC(F)(F)c1ccc(C2C=C2C2CC2)cc1 + water (O) ⇌ OC1(C2CC2)CC1c1ccc(C(F)(F)F)cc1,addition of water to the C=C bond,-122.1,-71.2,12.5
FC(F)C1=CC1CCl ⇌ C=C1C=C1C(F)F + hydrogen chloride (Cl),loss of hydrogen chloride,76.8,33.9,-5.9
FC(F)C1=CC1CCl + chlorine (ClCl) ⇌ FC(F)(Cl)C1=CC1CCl + hydrogen chloride (Cl),chlorination of a saturated carbon,-120.5,-116.7,20.4
FC(F)C1C=C1 + water (O) ⇌ OC1CC1C(F)F,addition of water to the C=C bond,-137.3,-88.6,15.5
FC(F)C1C=C1 + methane (C) ⇌ CC1C=C1 + FCF,exchange of groups with methane,40.7,34.2,-6.0
FC(F)C1C=C1Oc1ccccc1 + chlorine (ClCl) ⇌ FC(F)C1C=C1Oc1cccc(Cl)c1 + hydrogen chloride (Cl),chlorination of the aromatic ring,-116.6,-113.7,19.9
FC(F)C1C=C1Oc1ccccc1 + chlorine (ClCl) ⇌ FC(F)(Cl)C1C=C1Oc1ccccc1 + hydrogen chloride (Cl),chlorination of a saturated carbon,-127.3,-122.4,21.5
FC1=CC1 + bromine (BrBr) ⇌ FC1(Br)CC1Br,addition of bromine to the C=C bond,-209.8,-161.1,28.2
FC1=CC1 + water (O) ⇌ OC1CC1F,addition of water to the C=C bond,-153.1,-104.9,18.4
FC1=CC1c1ccc(F)cc1 + hydrogen bromide (Br) ⇌ Fc1ccc(C2C(F)C2Br)cc1,addition of hydrogen bromide to the C=C bond,-168.1,-120.5,21.1
FC1=CC1c1ccc(F)cc1 + hydrogen chloride (Cl) ⇌ Fc1ccc(C2CC2(F)Cl)cc1,addition of hydrogen chloride to the C=C bond,-169.6,-121.7,21.3
FCC1C=C1C1CC1 + hydrogen chloride (Cl) ⇌ FCC1CC1(Cl)C1CC1,addition of hydrogen chloride to the C=C bond,-140.9,-92.7,16.2
FCC1C=C1C1CC1 + hydrogen chloride (Cl) ⇌ FCC1C(Cl)C1C1CC1,addition of hydrogen chloride to the C=C bond,-132.3,-85.3,14.9